Distorted molecules, computed positions (Å) and forces (eV/Å, ±0.009). Atoms in the order of the SMILES, hydrogens last

C=C(C)[C@H](O)C(=O)C[C@@H]1CO1:

Energy above the relaxed shape: 7.479 eV

atom x y z Fx Fy Fz
C1 1.071 -1.857 0.093 5.271 -1.872 2.509
C2 1.548 -0.702 -0.340 2.297 -1.160 4.778
C3 2.789 -0.115 0.281 -6.084 -0.077 5.869
C4 0.788 0.164 -1.093 -8.181 1.906 -1.854
O5 1.532 0.805 -1.912 4.515 1.862 -5.107
C6 -0.115 1.322 -0.422 2.701 2.546 6.965
O7 0.144 2.619 -0.379 -1.322 -6.187 -1.932
C8 -0.934 0.752 0.986 -3.396 5.246 -7.934
C9 -2.356 0.506 0.063 3.228 1.965 5.219
C10 -3.028 -0.671 0.536 -8.227 -0.216 8.375
O11 -2.365 -0.679 -0.520 3.982 -4.173 -7.966
H12 0.273 -2.260 -0.325 -3.780 -1.697 -1.587
H13 1.765 -2.649 0.717 -1.873 2.374 -1.388
H14 3.350 -0.867 0.722 0.774 -1.220 1.498
H15 2.489 0.840 1.062 0.701 -2.875 -1.783
H16 3.356 0.305 -0.326 4.824 3.845 -5.838
H17 -0.073 -0.453 -1.619 1.301 0.777 0.598
H18 1.414 1.742 -2.018 -0.566 0.410 0.410
H19 -1.160 1.711 1.416 0.281 0.067 0.922
H20 -0.597 -0.005 1.564 0.973 -2.498 1.239
H21 -2.888 1.298 -0.401 -0.030 0.834 -0.228
H22 -4.345 -0.494 0.368 3.681 -1.294 0.802
H23 -2.669 -1.232 1.651 -1.069 1.440 -3.571

C/N=C(\CCC(C)=O)N(C)C:

Energy above the relaxed shape: 5.814 eV

atom x y z Fx Fy Fz
C1 -0.349 -1.442 2.663 -11.211 12.551 4.063
N2 -1.052 -0.659 1.519 1.455 1.338 0.823
C3 -0.353 0.295 0.875 -4.235 -5.939 1.052
C4 1.058 0.282 0.929 5.006 4.167 4.380
C5 1.805 -0.578 0.022 -4.457 -3.334 -0.613
C6 1.590 -0.160 -1.341 -1.469 -1.318 -7.192
C7 1.004 -1.181 -2.468 0.501 -4.388 7.695
O8 1.798 0.893 -1.906 0.861 1.437 1.988
N9 -0.963 0.741 -0.273 -1.001 3.672 -2.136
C10 -2.414 0.546 -0.471 1.028 -3.505 9.371
C11 -0.632 2.180 -0.599 -2.146 1.695 1.290
H12 0.057 -0.674 3.415 -0.637 -1.050 -0.874
H13 0.324 -1.881 2.377 12.484 -8.900 -5.500
H14 -1.116 -1.946 3.124 -1.379 -1.502 0.946
H15 1.384 1.346 0.752 0.163 -0.847 0.084
H16 1.564 0.091 2.012 -1.866 0.413 -2.131
H17 1.375 -1.650 0.174 0.750 1.556 -0.591
H18 2.793 -0.674 0.108 3.977 0.120 1.151
H19 0.864 -0.857 -3.410 0.062 1.401 -2.898
H20 0.010 -1.448 -1.959 0.917 0.224 -1.054
H21 1.593 -2.238 -2.332 -1.218 2.440 -0.813
H22 -2.599 -0.592 -0.336 0.245 1.846 0.054
H23 -2.820 0.745 -1.327 -1.554 2.183 -5.016
H24 -3.038 1.052 0.555 1.560 -1.252 -3.165
H25 -1.104 2.566 -1.571 0.704 -1.097 1.340
H26 0.429 2.311 -0.632 0.390 0.175 -0.207
H27 -1.084 2.960 0.272 1.068 -2.087 -2.045

CC(=O)C[C@H]1C[C@H]1C:

Energy above the relaxed shape: 1.844 eV

atom x y z Fx Fy Fz
C1 -0.670 2.853 0.280 0.094 -0.349 0.418
C2 -0.334 1.607 -0.501 0.314 0.740 -2.061
O3 -0.873 1.352 -1.555 -1.526 0.133 -0.588
C4 0.801 0.759 -0.205 -1.762 0.037 8.797
C5 0.923 -0.572 -0.661 0.782 -1.546 -2.977
C6 1.390 -1.819 0.043 0.010 0.325 0.204
C7 -0.010 -1.736 -0.501 -0.147 0.173 0.072
C8 -1.194 -1.681 0.427 0.016 0.033 0.066
H9 -1.128 2.576 1.231 -0.003 0.065 -0.011
H10 0.236 3.413 0.511 -0.004 -0.033 -0.016
H11 -1.356 3.472 -0.289 0.024 -0.089 -0.059
H12 0.439 0.505 1.145 0.733 0.778 -2.820
H13 1.648 1.274 0.163 1.320 0.624 -0.390
H14 1.298 -0.423 -1.664 0.153 -1.018 -0.585
H15 2.108 -2.455 -0.452 0.021 0.075 -0.016
H16 1.500 -1.764 1.119 -0.040 0.022 0.016
H17 -0.188 -2.292 -1.412 0.000 0.043 -0.016
H18 -1.539 -2.685 0.670 0.006 -0.021 -0.005
H19 -0.946 -1.190 1.368 0.006 0.012 -0.012
H20 -2.021 -1.138 -0.030 0.000 -0.005 -0.016